Bonds broken and formed (computed, isolated molecules, 298.15 K, bond dissociation enthalpies in kcal/mol, from a machine-learned potential, ±0.4 kcal/mol)

CC(C)(C)C(Cl)CO + water (O) -> methanol (CO) + CC(C)C(Cl)CO: ΔH 16.2 kcal/mol
  broken: C-C in CC(C)(C)C(Cl)CO 84.1, O-H in water (O) 118.6
  formed: C-O in methanol (CO) 91.8, C-H in CC(C)C(Cl)CO 94.7

CC(C)Cl + chlorine (ClCl) -> CC(C)(Cl)Cl + hydrogen chloride (Cl): ΔH -28.7 kcal/mol
  broken: C-H in CC(C)Cl 96.2, Cl-Cl in chlorine (ClCl) 57.8
  formed: C-Cl in CC(C)(Cl)Cl 79.7, H-Cl in hydrogen chloride (Cl) 103.0